Proton affinities of FC(F)(F)C1CCCC(C(F)(F)F)N1, calculated (isolated molecules, 298.15 K, from a machine-learned potential, ±2 kJ/mol):

ion formed: atom, proton affinity (kJ/mol)
- FC(F)(F)C1CCCC(C(F)(F)F)[NH2+]1: N, 873.8